## Bond lengths and angles, computed (gas phase, atoms numbered as in the SMILES, hydrogens last)

### CP(C)c1cccc([C@H](O)[C@@H]2CNc3cnccc32)c1

bond: length (Å)
C1-P2: 1.835
P2-C3: 1.841
P2-C4: 1.828
C4:C5: 1.395
C5:C6: 1.394
C6:C7: 1.387
C7:C8: 1.396
C8-C9: 1.508
C9-O10: 1.413
C9-C11: 1.544
C11-C12: 1.540
C12-N13: 1.477
N13-C14: 1.410
C14:C15: 1.386
C15:N16: 1.339
N16:C17: 1.334
C17:C18: 1.397
C18:C19: 1.380
C8:C20: 1.388
C20:C4: 1.401
C19-C11: 1.508
C19:C14: 1.392

angle: value (degrees)
C1-P2-C3: 98.8
C1-P2-C4: 101.7
C3-P2-C4: 98.9
P2-C4-C5: 124.2
P2-C4-C20: 117.0
C5-C4-C20: 118.7
C4-C5-C6: 120.4
C5-C6-C7: 120.2
C6-C7-C8: 120.1
C7-C8-C9: 119.6
C7-C8-C20: 119.3
C9-C8-C20: 121.0
C8-C9-O10: 109.5
C8-C9-C11: 110.4

### CP(C)c1cccc(CNc2ccccn2)c1

bond: length (Å)
C1-P2: 1.839
P2-C3: 1.840
P2-C4: 1.833
C4:C5: 1.396
C5:C6: 1.392
C6:C7: 1.390
C7:C8: 1.395
C8-C9: 1.509
C9-N10: 1.457
N10-C11: 1.378
C11:C12: 1.409
C12:C13: 1.377
C13:C14: 1.397
C14:C15: 1.381
C15:N16: 1.341
C8:C17: 1.394
C17:C4: 1.396
N16:C11: 1.332

angle: value (degrees)
C1-P2-C3: 98.7
C1-P2-C4: 100.5
C3-P2-C4: 100.0
P2-C4-C5: 118.6
P2-C4-C17: 122.6
C5-C4-C17: 118.8
C4-C5-C6: 120.5
C5-C6-C7: 119.9
C6-C7-C8: 120.5
C7-C8-C9: 120.7
C7-C8-C17: 118.9
C9-C8-C17: 120.3
C8-C9-N10: 113.1
C9-N10-C11: 121.3

### CP(C)c1cccc(Cl)c1C(F)F

bond: length (Å)
C1-P2: 1.837
P2-C3: 1.841
P2-C4: 1.854
C4:C5: 1.395
C5:C6: 1.390
C6:C7: 1.383
C7:C8: 1.389
C8-Cl9: 1.739
C8:C10: 1.395
C10-C11: 1.504
C11-F12: 1.358
C11-F13: 1.364
C10:C4: 1.412

angle: value (degrees)
C1-P2-C3: 98.0
C1-P2-C4: 101.3
C3-P2-C4: 99.1
P2-C4-C5: 120.9
P2-C4-C10: 120.8
C5-C4-C10: 118.3
C4-C5-C6: 121.7
C5-C6-C7: 120.2
C6-C7-C8: 118.8
C7-C8-Cl9: 116.6
C7-C8-C10: 122.0
Cl9-C8-C10: 121.5
C8-C10-C11: 119.3
C8-C10-C4: 119.1